**Electron affinities of radicals (calculated, gas phase, 298.15 K, ±0.02 eV)**

radical: anion | electron affinity (eV)
CC(C)(C)C[N]C(=O)C(N)F: CC(C)(C)C[N-]C(=O)C(N)F | 3.087
CC(C)(C)CNC(=O)[C](N)F: CC(C)(C)CNC(=O)[C-](N)F | 1.042
FC(F)(F)OC(c1ncns1)C1CCCC[N]1: FC(F)(F)OC(c1ncns1)C1CCCC[N-]1 | 2.231
CN1CCN(C[O])CC1: CN1CCN(C[O-])CC1 | 2.126
[O]P(=O)(O)OCO: O=P([O-])(O)OCO | 4.674